Enthalpies of isomers of C11H16S (calculated, gas phase, 298.15 K, machine-learned potential, ±2 kJ/mol)

{"isomer": "CC(C)(C)Cc1cccc(S)c1", "delta_h_relative_to_the_lowest_isomer_listed_kj_per_mol": 0}
{"isomer": "C=C/C=C/S[C@H](C=C)C1CCC1", "delta_h_relative_to_the_lowest_isomer_listed_kj_per_mol": 268}